Distorted molecules: calculated forces (eV/Å, ±0.009) and positions (Å); atoms in the order of the SMILES, hydrogens last

**NCC[C@H](F)S**

Energy above the relaxed shape: 3.451 eV

{"atoms": ["N", "C", "C", "C", "F", "S", "H", "H", "H", "H", "H", "H", "H", "H"],
 "forces": [[-7.96, -3.593, 7.82], [1.867, 3.487, -7.624], [2.862, -3.717, -2.716], [-7.335, -2.016, 1.207], [1.96, 1.478, 0.561], [1.053, 0.284, -2.407], [1.543, -0.775, -0.202], [3.919, 1.081, 0.155], [0.377, -0.457, -1.196], [0.368, -0.682, 1.417], [-0.124, 1.347, -3.128], [-0.553, 4.139, 5.294], [1.987, 0.538, -0.605], [0.036, -1.115, 1.423]],
 "positions": [[-1.221, -0.72, 0.986], [-1.215, -0.089, -0.156], [0.098, 0.661, -0.127], [1.551, -0.095, 0.199], [2.396, 0.786, 0.641], [1.913, -1.163, -1.094], [-1.661, -0.039, 1.678], [-2.297, -1.3, 0.966], [-1.21, -0.849, -0.902], [-1.99, 0.638, -0.589], [0.439, 1.255, -0.884], [0.067, 1.322, 0.567], [1.05, -0.76, 1.002], [1.857, -0.231, -2.18]]}

Bond to hydrogen, length, relaxed length, force on H away from its neighbour:
N1–H7 1.066 1.012 -1.263
N1–H8 1.223 1.009 -3.965
C2–H9 1.065 1.090 1.166
C2–H10 1.147 1.094 -1.215
C3–H11 1.021 1.091 3.062
C3–H12 0.959 1.093 6.702
C4–H13 1.157 1.089 -1.590
S6–H14 1.432 1.338 -1.806

**OC/C=N/CCCl**

Energy above the relaxed shape: 0.356 eV

{"atoms": ["O", "C", "C", "N", "C", "C", "Cl", "H", "H", "H", "H", "H", "H", "H", "H"],
 "forces": [[0.04, 0.196, -0.033], [-1.915, 2.67, -4.808], [-0.041, 0.091, -0.107], [-0.008, -0.021, -0.003], [0.005, -0.008, -0.016], [-0.01, 0.0, 0.007], [0.004, -0.001, -0.007], [-0.057, -0.012, 0.026], [-0.055, 0.037, -0.131], [2.002, -2.918, 5.068], [0.024, -0.034, -0.009], [0.0, -0.007, 0.008], [0.005, 0.007, 0.004], [0.007, 0.001, -0.005], [-0.001, 0.0, 0.007]],
 "positions": [[-1.962, 1.057, 1.68], [-1.832, -0.312, 1.419], [-0.877, -0.588, 0.3], [-0.283, 0.376, -0.266], [0.667, 0.064, -1.312], [2.073, 0.404, -0.866], [2.608, -0.681, 0.447], [-1.353, 1.497, 1.071], [-2.806, -0.742, 1.164], [-1.517, -0.776, 2.203], [-0.721, -1.63, 0.012], [0.438, 0.687, -2.179], [0.621, -0.988, -1.616], [2.777, 0.281, -1.683], [2.123, 1.417, -0.481]]}

Bond to hydrogen, length, relaxed length, force on H away from its neighbour:
O1–H8 0.967 0.967 -0.058
C2–H9 1.095 1.095 0.065
C2–H10 0.964 1.096 6.181
C3–H11 1.092 1.092 0.038
C5–H12 1.092 1.092 -0.010
C5–H13 1.096 1.096 -0.008
C6–H14 1.085 1.085 0.008
C6–H15 1.085 1.085 0.002

**C=C[C@H](N/C=C/NC(C)=O)c1ccco1**

Energy above the relaxed shape: 4.948 eV

{"atoms": ["C", "C", "C", "N", "C", "C", "N", "C", "C", "O", "C", "C", "C", "C", "O", "H", "H", "H", "H", "H", "H", "H", "H", "H", "H", "H", "H", "H", "H"],
 "forces": [[-1.34, 5.103, 4.367], [-1.398, -3.966, -7.66], [0.958, -0.449, -0.207], [0.569, 3.33, -3.085], [-2.556, 1.025, 1.96], [1.897, 5.652, -0.597], [-4.888, 6.209, 3.394], [3.832, -12.263, -4.405], [1.685, 4.005, 3.923], [0.371, 5.61, -0.066], [-3.564, -2.869, 2.104], [-2.322, 8.483, -5.634], [4.312, 3.053, -3.746], [0.634, -0.32, -2.919], [-0.463, -1.368, 3.73], [-1.135, -1.026, -5.085], [1.777, -1.872, 1.869], [1.095, 1.76, 6.15], [0.431, 0.165, 0.108], [1.996, -1.649, 0.481], [0.095, -2.664, 0.146], [-0.388, -3.906, 0.238], [-0.278, -1.973, 0.512], [-1.091, -0.541, -2.077], [-1.363, 0.585, 0.093], [0.583, -2.411, -1.006], [3.399, -5.759, 3.822], [-3.109, -1.547, 2.713], [0.264, -0.397, 0.877]],
 "positions": [[0.373, -2.311, 1.006], [-0.081, -1.125, 1.548], [-1.007, -0.217, 0.724], [-0.497, 1.128, 0.841], [0.603, 1.469, -0.17], [1.275, 0.533, -0.848], [2.41, 1.021, -1.647], [3.13, 0.261, -2.275], [4.213, 0.663, -3.229], [2.975, -1.114, -2.18], [-2.377, -0.166, 1.231], [-3.051, -1.067, 2.16], [-4.393, -0.55, 2.336], [-4.461, 0.595, 1.573], [-3.279, 0.747, 0.678], [0.191, -2.528, 0.075], [0.877, -3.012, 1.526], [0.037, -0.824, 2.446], [-1.091, -0.584, -0.317], [-1.309, 1.835, 0.648], [0.726, 2.636, -0.264], [1.254, -0.458, -0.843], [2.502, 2.066, -1.817], [4.166, 0.451, -4.234], [5.219, 0.235, -2.922], [4.241, 1.863, -3.043], [-2.662, -1.766, 2.646], [-5.14, -0.811, 2.921], [-5.254, 1.206, 1.119]]}

Bond to hydrogen, length, relaxed length, force on H away from its neighbour:
C1–H16 0.973 1.082 5.306
C1–H17 1.008 1.081 3.155
C2–H18 0.954 1.083 6.477
C3–H19 1.107 1.102 -0.189
N4–H20 1.094 1.007 -2.632
C5–H21 1.177 1.085 -2.643
C6–H22 0.991 1.076 3.914
N7–H23 1.063 1.003 -2.046
C9–H24 1.028 1.087 2.192
C9–H25 1.136 1.087 -1.403
C9–H26 1.215 1.088 -2.523
C12–H27 0.936 1.075 7.698
C13–H28 0.984 1.075 4.383
C14–H29 1.099 1.074 -0.773

**C[Si](C)(C)C(=O)CCC(=O)C(F)F**

Energy above the relaxed shape: 0.527 eV

{"atoms": ["C", "Si", "C", "C", "C", "O", "C", "C", "C", "O", "C", "F", "F", "H", "H", "H", "H", "H", "H", "H", "H", "H", "H", "H", "H", "H", "H"],
 "forces": [[-0.003, 0.001, 0.046], [0.011, 0.007, 0.001], [-0.012, 0.007, -0.004], [0.022, 0.003, -0.014], [-0.041, -0.011, 0.001], [-0.003, 0.001, 0.01], [0.16, -0.153, 0.062], [2.244, -2.255, 0.963], [0.179, -0.182, 0.051], [-0.022, 0.041, 0.0], [0.009, 0.012, 0.037], [0.015, 0.019, 0.003], [-0.02, 0.015, -0.022], [0.002, 0.015, -0.016], [0.007, -0.01, -0.006], [-0.006, -0.003, -0.02], [-0.006, -0.009, -0.006], [0.015, 0.003, 0.002], [-0.001, -0.006, 0.007], [-0.003, 0.002, -0.001], [-0.016, -0.002, 0.001], [-0.004, -0.007, 0.013], [-0.013, 0.01, 0.006], [-0.002, 0.009, -0.004], [0.135, -0.122, 0.077], [-2.647, 2.63, -1.187], [-0.002, -0.018, -0.002]],
 "positions": [[2.26, 1.608, -1.199], [0.405, 1.534, -1.007], [-0.29, 3.134, -0.364], [-0.42, 1.015, -2.594], [-0.055, 0.174, 0.275], [-1.211, 0.123, 0.674], [0.943, -0.866, 0.743], [0.307, -1.841, 1.718], [-0.817, -2.589, 1.042], [-0.75, -3.003, -0.088], [-2.083, -2.799, 1.875], [-2.88, -3.719, 1.312], [-1.718, -3.256, 3.108], [2.541, 2.36, -1.936], [2.664, 0.651, -1.534], [2.748, 1.869, -0.259], [0.216, 3.456, 0.547], [-1.351, 3.016, -0.139], [-0.185, 3.928, -1.105], [-0.047, 0.05, -2.937], [-1.496, 0.927, -2.45], [-0.238, 1.747, -3.383], [1.318, -1.39, -0.14], [1.802, -0.356, 1.185], [-0.068, -1.326, 2.6], [1.182, -2.729, 2.121], [-2.632, -1.865, 1.999]]}

Bond to hydrogen, length, relaxed length, force on H away from its neighbour:
C1–H14 1.090 1.090 0.022
C1–H15 1.091 1.091 0.013
C1–H16 1.091 1.091 -0.021
C3–H17 1.091 1.091 -0.010
C3–H18 1.091 1.091 -0.014
C3–H19 1.091 1.091 -0.009
C4–H20 1.090 1.090 -0.002
C4–H21 1.089 1.089 0.016
C4–H22 1.092 1.092 -0.015
C7–H23 1.093 1.093 -0.014
C7–H24 1.092 1.092 0.001
C8–H25 1.088 1.088 -0.042
C8–H26 1.310 1.092 -3.915
C11–H27 1.090 1.090 -0.015

**C=CC[C@](O)(Cl)C#N**

Energy above the relaxed shape: 1.811 eV

{"atoms": ["C", "C", "C", "C", "O", "Cl", "C", "N", "H", "H", "H", "H", "H", "H"],
 "forces": [[-1.778, 3.484, 0.826], [3.175, -2.266, -3.2], [-1.775, -0.152, 2.969], [4.919, 0.176, -5.079], [-2.295, 0.872, -1.141], [-1.936, 2.233, 1.934], [-6.521, -3.304, 9.503], [5.829, 2.077, -8.161], [0.339, -0.789, -0.028], [0.639, -1.062, -0.49], [-2.281, 1.237, 1.758], [0.692, -1.06, -1.037], [0.7, -0.057, 0.252], [0.293, -1.39, 1.895]],
 "positions": [[-0.817, -1.869, 0.993], [-1.117, -0.613, 0.553], [-0.392, -0.004, -0.717], [0.511, 1.083, -0.17], [1.569, 0.594, 0.685], [-0.207, 2.509, 0.29], [1.347, 1.587, -1.437], [1.981, 1.778, -2.298], [-1.346, -2.125, 1.9], [-0.005, -2.38, 0.574], [-1.732, 0.108, 0.914], [0.266, -0.726, -1.093], [-1.151, 0.364, -1.429], [0.942, 0.104, 1.195]]}

Bond to hydrogen, length, relaxed length, force on H away from its neighbour:
C1–H9 1.081 1.080 -0.003
C1–H10 1.047 1.081 1.210
C2–H11 1.014 1.083 2.889
C3–H12 1.047 1.090 1.539
C3–H13 1.104 1.088 -0.663
O5–H14 0.945 0.966 1.549

**C=C[C@H](N/C=C\[C@@H]1CO1)S(C)(=O)=O**

Energy above the relaxed shape: 6.305 eV

{"atoms": ["C", "C", "C", "N", "C", "C", "C", "C", "O", "S", "C", "O", "O", "H", "H", "H", "H", "H", "H", "H", "H", "H", "H", "H", "H", "H"],
 "forces": [[-1.838, 6.256, -1.664], [3.402, -1.563, 4.224], [-4.442, 4.909, -4.612], [3.177, -3.034, 1.282], [3.284, -0.965, -1.613], [-11.778, -0.388, 9.571], [-3.503, 0.621, -4.741], [-0.811, 0.652, -3.461], [2.318, -1.638, -0.794], [-3.995, -13.906, 1.004], [6.799, -0.253, -3.168], [-2.221, 2.463, -1.398], [1.672, 4.975, -1.94], [3.374, -1.651, 2.01], [-2.878, -3.236, -1.804], [-0.815, 0.29, -0.845], [0.868, -1.513, 1.757], [0.574, 1.88, -1.514], [-1.103, -1.086, 2.374], [8.247, -0.041, -6.438], [2.885, 0.948, 3.096], [-0.591, 0.763, 0.318], [0.365, 0.771, 2.911], [-0.241, 0.104, 1.577], [-0.499, 0.987, -0.672], [-2.249, 3.656, 4.538]],
 "positions": [[-1.735, -1.405, -1.056], [-1.938, -0.061, -1.256], [-0.852, 0.848, -0.503], [0.229, 0.338, 0.084], [1.351, 0.146, -0.75], [2.435, -0.746, -0.595], [2.38, -1.768, 0.734], [1.807, -3.128, 0.744], [1.031, -1.977, 1.335], [-1.733, 2.082, 0.626], [-0.754, 3.26, 1.013], [-2.874, 2.44, -0.098], [-2.074, 0.943, 1.712], [-0.972, -1.796, -0.571], [-2.417, -1.927, -1.535], [-2.82, 0.426, -1.554], [-0.69, 1.621, -1.416], [0.033, -0.484, 0.768], [1.52, 0.808, -1.724], [3.146, -0.743, -1.153], [3.12, -1.593, 1.366], [2.231, -3.954, 1.331], [1.457, -3.475, -0.361], [-0.519, 3.797, 0.05], [0.128, 2.657, 1.408], [-1.162, 3.624, 1.808]]}

Bond to hydrogen, length, relaxed length, force on H away from its neighbour:
C1–H14 0.985 1.081 4.259
C1–H15 0.983 1.079 4.592
C2–H16 1.051 1.082 1.058
C3–H17 1.207 1.093 -2.181
N4–H18 1.087 1.012 -2.477
C5–H19 1.190 1.083 -2.704
C6–H20 0.904 1.081 10.462
C7–H21 0.989 1.085 4.306
C8–H22 1.098 1.082 -0.632
C8–H23 1.210 1.083 -2.985
C11–H24 1.127 1.087 -1.348
C11–H25 1.139 1.086 -1.142
C11–H26 0.965 1.087 6.069